**Computed enthalpies of homolysis of C#CCCC(=N)NC(C)=O (gas phase, 298.15 K, machine-learned potential, ±0.5 kcal/mol)**

bond,radicals formed,enthalpy of homolysis (kcal/mol)
C-C,C#C[CH2] + [CH2]C(=N)NC(C)=O,71.4
C-C,C#CCCC(=N)N[C]=O + [CH3],88.4
C-H,C#C[CH]CC(=N)NC(C)=O + [H],89.1
C-C,C#CC[CH2] + CC(=O)N[C]=N,91.4
C-N,C#CCCC([NH])=N + C[C]=O,91.9
C-H,C#CC[CH]C(=N)NC(C)=O + [H],93.2
N-H,C#CCCC(=[N])NC(C)=O + [H],97.9
C-H,C#CCCC(=N)NC([CH2])=O + [H],98.1
C-N,C#CCC[C]=N + CC([NH])=O,100.9
N-H,C#CCCC(=N)[N]C(C)=O + [H],106.0
C-C,[C]#C + [CH2]CC(=N)NC(C)=O,125.7
C-H,[C]#CCCC(=N)NC(C)=O + [H],133.1